Reaction thermochemistry (computed, isolated molecules, 298.15 K, machine-learned potential, ±0.03 eV):

reaction                                                                                       type                                             heat of reaction (eV)  Gibbs energy of reaction (eV)
C1=CC(C2CO2)CO1 + hydrogen, [H][H] → C1CC(C2CO2)CO1                                            hydrogenation of the C=C bond                    -1.078                 -0.679
C1=CC(C2CO2)CO1 + hydrogen bromide, Br → BrC1COCC1C1CO1                                        addition of hydrogen bromide to the C=C bond     -0.524                 -0.034
C1=CC(Cc2ccccc2)CO1 + methane, C → CC1C=COC1 + toluene, Cc1ccccc1                              exchange of groups with methane                  0.137                  0.010
C1=CC(Cc2ccccc2)CO1 + nitric acid, O[N+](=O)[O-] → O=[N+]([O-])c1cccc(CC2C=COC2)c1 + water, O  nitration of the aromatic ring with nitric acid  -1.357                 -1.273
C1=CC(Oc2ccccc2)CO1 + nitric acid, O[N+](=O)[O-] → O=[N+]([O-])c1cccc(OC2C=COC2)c1 + water, O  nitration of the aromatic ring with nitric acid  -1.350                 -1.289
C1=CC(Oc2ccccc2)CO1 + water, O → OC1COCC1Oc1ccccc1                                             addition of water to the C=C bond                -0.280                 0.219